Molecules relaxed and distorted: computed positions (pm); atoms in the order of the SMILES, hydrogens last

O=C(O)CC(O)(O)Br:

Relaxed:
atom x y z
O1 -80.7 100.8 -148.2
C2 4.0 15.1 -138.7
O3 51.0 -52.2 -243.8
C4 71.8 -24.9 -10.6
C5 -17.9 -5.4 110.1
O6 -71.8 119.0 121.9
O7 52.8 -36.9 221.7
Br8 -170.5 -139.9 89.6
H9 4.8 -18.5 -321.7
H10 105.9 -127.7 -15.9
H11 158.5 40.3 2.8
H12 -107.3 143.2 34.7
H13 -0.5 -12.8 298.0

325 zJ higher:
atom x y z
O1 -84.2 105.8 -134.1
C2 -4.0 16.7 -134.0
O3 47.1 -54.9 -235.6
C4 69.1 -34.4 -5.7
C5 -9.4 -5.7 102.1
O6 -72.1 115.1 117.8
O7 43.7 -42.2 218.7
Br8 -165.6 -131.0 95.4
H9 9.8 -6.9 -328.4
H10 102.1 -121.9 -14.5
H11 162.1 29.3 -6.5
H12 -106.5 141.6 38.4
H13 -9.7 -16.8 299.5

C=C[C@@H](OC(=O)C[SiH3])C(N)=O:

595 zJ higher:
atom x y z
C1 -75.8 -35.6 -288.7
C2 -86.8 60.2 -214.2
C3 -117.2 31.1 -66.5
O4 22.9 59.9 7.8
C5 42.1 -20.5 112.5
O6 -24.1 -97.7 174.1
C7 180.2 2.3 171.7
Si8 290.9 -115.0 87.4
C9 -207.1 114.1 -5.6
N10 -277.7 71.1 118.5
O11 -253.7 213.1 -60.0
H12 -106.0 -137.2 -284.8
H13 -76.5 -21.4 -406.5
H14 -61.8 168.2 -238.5
H15 -129.5 -74.7 -53.4
H16 211.7 111.4 148.5
H17 186.9 -6.3 288.4
H18 282.9 -91.1 -62.4
H19 273.9 -250.1 132.0
H20 443.6 -88.6 139.9
H21 -212.8 5.1 167.4
H22 -323.0 131.1 161.7

Relaxed:
atom x y z
C1 -84.5 -35.2 -301.7
C2 -81.1 59.0 -207.8
C3 -105.2 28.2 -64.2
O4 19.1 53.9 6.5
C5 43.4 -21.1 115.3
O6 -35.5 -100.5 161.3
C7 180.9 2.9 167.6
Si8 305.1 -115.7 89.0
C9 -213.4 118.7 -3.8
N10 -265.8 72.1 111.9
O11 -247.9 222.1 -57.3
H12 -104.9 -138.5 -277.1
H13 -67.6 -11.2 -405.6
H14 -62.6 162.7 -232.1
H15 -131.4 -76.5 -49.9
H16 212.1 104.8 145.5
H17 180.6 -13.5 275.2
H18 300.5 -101.6 -57.6
H19 271.7 -254.1 126.9
H20 439.4 -81.2 138.7
H21 -223.3 -6.8 157.8
H22 -329.5 131.4 161.8

NC[SiH2]CCl:

Relaxed:
atom x y z
N1 85.3 -121.3 108.0
C2 120.3 -34.5 -5.5
Si3 -37.4 5.4 -98.1
C4 -149.2 105.9 14.1
Cl5 -71.6 264.2 47.7
H6 164.3 -133.4 169.8
H7 59.5 -213.5 75.3
H8 197.2 -75.3 -72.0
H9 159.3 59.6 33.8
H10 -107.2 -121.0 -131.6
H11 -10.8 81.3 -221.8
H12 -162.9 56.2 109.8
H13 -246.6 126.5 -29.6

16 zJ higher:
atom x y z
N1 84.4 -120.8 110.9
C2 120.8 -36.1 -6.7
Si3 -37.3 5.9 -98.2
C4 -149.9 103.7 13.9
Cl5 -72.5 262.9 47.3
H6 163.7 -133.1 170.4
H7 59.2 -213.8 73.9
H8 194.6 -75.7 -72.5
H9 153.9 61.4 34.7
H10 -103.0 -120.6 -134.7
H11 -9.7 83.5 -222.8
H12 -162.0 58.0 110.8
H13 -250.0 126.6 -31.9

C[S@@](=O)[C@H]1C=CCC[C@H]1CCO:

105 zJ higher:
atom x y z
C1 261.0 -165.9 60.4
S2 88.6 -165.8 20.4
O3 13.8 -225.3 135.6
C4 61.5 18.7 21.7
C5 159.3 79.3 -67.8
C6 130.0 123.6 -191.6
C7 -5.3 116.1 -254.4
C8 -100.1 27.9 -168.7
C9 -84.2 55.0 -17.5
C10 -191.4 -12.2 60.7
C11 -202.1 22.4 211.0
O12 -87.0 -14.3 284.9
H13 268.6 -102.7 159.2
H14 283.2 -273.9 89.9
H15 318.7 -133.7 -13.2
H16 78.0 45.8 128.4
H17 261.4 95.1 -28.3
H18 211.2 172.1 -249.0
H19 0.6 80.7 -354.9
H20 -46.3 217.8 -261.0
H21 -82.6 -74.3 -189.0
H22 -206.5 49.5 -193.8
H23 -88.8 160.5 1.3
H24 -287.7 18.4 16.0
H25 -190.1 -126.6 50.2
H26 -209.6 128.8 222.8
H27 -291.6 -23.7 254.5
H28 -58.5 -104.7 252.5

Relaxed:
atom x y z
C1 258.6 -166.7 66.5
S2 85.5 -165.7 18.8
O3 14.1 -226.2 135.5
C4 60.3 16.6 24.2
C5 161.0 81.2 -66.2
C6 131.3 125.5 -188.7
C7 -5.3 116.8 -249.6
C8 -100.3 30.6 -167.1
C9 -83.1 54.2 -17.0
C10 -195.5 -12.7 62.2
C11 -201.2 21.8 210.5
O12 -86.4 -15.4 284.0
H13 271.1 -107.1 156.8
H14 281.7 -270.9 86.9
H15 320.4 -129.8 -14.8
H16 78.0 42.7 128.7
H17 261.5 94.1 -28.1
H18 208.6 174.2 -246.8
H19 2.4 78.5 -351.5
H20 -45.0 218.4 -258.6
H21 -82.3 -75.1 -188.6
H22 -203.5 51.2 -195.8
H23 -89.7 162.2 1.2
H24 -290.1 20.1 18.2
H25 -191.3 -121.0 50.1
H26 -211.6 129.9 222.6
H27 -290.8 -24.4 253.3
H28 -58.3 -103.0 253.2